## Enthalpies of isomers (calculated, gas phase, 298.15 K)

### C13H15N3OS2 (±3 kJ/mol)

isomer,ΔH relative to the lowest isomer listed (kJ/mol)
C=Cc1cccc(SC(C)(C)C)c1Oc1nnns1,123
C=CCCc1cc(C)cnc1Sc1nsnc1CO,0

### C6H7NO4 (±0.9 kJ/mol)

isomer,ΔH relative to the lowest isomer listed (kJ/mol)
C=C(/C=C/OC(C)=O)[N+](=O)[O-],2
C=C(/C=C\OC(C)=O)[N+](=O)[O-],0

### C13H15BrO4 (±1.2 kJ/mol)

isomer,ΔH relative to the lowest isomer listed (kJ/mol)
O=C(O[C@H]1CC[C@H](O)CCO1)c1cccc(Br)c1,3
O=C(O[C@H]1CC[C@@H](O)CCO1)c1cccc(Br)c1,0

### C7H11NO4 (±0.9 kJ/mol)

isomer,ΔH relative to the lowest isomer listed (kJ/mol)
COC(=O)/C(CCC(C)=O)=N\O,7
COC(=O)/C(CCC(C)=O)=N/O,0

### C15H23N3O3 (±1.3 kJ/mol)

isomer,ΔH relative to the lowest isomer listed (kJ/mol)
CCO[C@]1(CC(=O)c2cncnn2)CC[C@H](C)CCCO1,12
CCO[C@]1(CC(=O)c2cncnn2)CC[C@@H](C)CCCO1,0

### C12H17NO2S (±1.1 kJ/mol)

isomer,ΔH relative to the lowest isomer listed (kJ/mol)
Cc1ccc(/C=C\N(C)CS(C)(=O)=O)cc1,14
Cc1ccc(/C=C/N(C)CS(C)(=O)=O)cc1,0

### C15H17N3O4S (±1.4 kJ/mol)

isomer,ΔH relative to the lowest isomer listed (kJ/mol)
C[C@H]([N+](=O)[O-])[C@](C)(CS(=O)(=O)c1ccccc1)c1ccnnc1,4
C[C@H]([N+](=O)[O-])[C@@](C)(CS(=O)(=O)c1ccccc1)c1ccnnc1,0

### C11H14O3 (±1 kJ/mol)

isomer,ΔH relative to the lowest isomer listed (kJ/mol)
C=C[C@H](C#CC)OC/C=C/CC(=O)O,3
C=C[C@H](C#CC)OC/C=C\CC(=O)O,0